Bond lengths and angles (calculated, gas phase, atoms numbered as in the SMILES, hydrogens last):

O=C[C@H](CCc1ccccc1)C(=O)NCBr

| bond | length (Å) |
| --- | --- |
| O1=C2 | 1.208 |
| C2-C3 | 1.509 |
| C3-C4 | 1.545 |
| C4-C5 | 1.530 |
| C5-C6 | 1.505 |
| C6:C7 | 1.396 |
| C7:C8 | 1.390 |
| C8:C9 | 1.392 |
| C9:C10 | 1.390 |
| C10:C11 | 1.392 |
| C3-C12 | 1.509 |
| C12=O13 | 1.214 |
| C12-N14 | 1.374 |
| N14-C15 | 1.412 |
| C15-Br16 | 1.975 |
| C11:C6 | 1.394 |
| C2-H17 | 1.101 |
| C3-H18 | 1.091 |
| C4-H19 | 1.093 |
| C4-H20 | 1.092 |
| C5-H21 | 1.090 |
| C5-H22 | 1.091 |
| C7-H23 | 1.083 |
| C8-H24 | 1.081 |
| C9-H25 | 1.081 |
| C10-H26 | 1.081 |
| C11-H27 | 1.083 |
| N14-H28 | 1.006 |
| C15-H29 | 1.082 |
| C15-H30 | 1.082 |

| angle | value (degrees) |
| --- | --- |
| O1-C2-C3 | 122.6 |
| C2-C3-C4 | 108.7 |
| C2-C3-C12 | 111.4 |
| C4-C3-C12 | 108.0 |
| C3-C4-C5 | 112.3 |
| C4-C5-C6 | 111.7 |
| C5-C6-C7 | 120.2 |
| C5-C6-C11 | 121.0 |
| C7-C6-C11 | 118.7 |
| C6-C7-C8 | 120.8 |
| C7-C8-C9 | 120.0 |
| C8-C9-C10 | 119.6 |
| C9-C10-C11 | 120.2 |
| C10-C11-C6 | 120.6 |

O=C[C@H](Cc1ccccc1)C(=O)NCS

| bond | length (Å) |
| --- | --- |
| O1=C2 | 1.209 |
| C2-C3 | 1.508 |
| C3-C4 | 1.548 |
| C4-C5 | 1.505 |
| C5:C6 | 1.396 |
| C6:C7 | 1.390 |
| C7:C8 | 1.391 |
| C8:C9 | 1.390 |
| C9:C10 | 1.391 |
| C3-C11 | 1.523 |
| C11=O12 | 1.224 |
| C11-N13 | 1.345 |
| N13-C14 | 1.436 |
| C14-S15 | 1.820 |
| C10:C5 | 1.394 |
| C2-H16 | 1.105 |
| C3-H17 | 1.096 |
| C4-H18 | 1.092 |
| C4-H19 | 1.088 |
| C6-H20 | 1.082 |
| C7-H21 | 1.081 |
| C8-H22 | 1.081 |
| C9-H23 | 1.081 |
| C10-H24 | 1.083 |
| N13-H25 | 1.010 |
| C14-H26 | 1.086 |
| C14-H27 | 1.085 |
| S15-H28 | 1.338 |

| angle | value (degrees) |
| --- | --- |
| O1-C2-C3 | 127.5 |
| C2-C3-C4 | 109.1 |
| C2-C3-C11 | 119.6 |
| C4-C3-C11 | 109.2 |
| C3-C4-C5 | 112.3 |
| C4-C5-C6 | 120.3 |
| C4-C5-C10 | 120.8 |
| C6-C5-C10 | 118.8 |
| C5-C6-C7 | 120.5 |
| C6-C7-C8 | 120.2 |
| C7-C8-C9 | 119.7 |
| C8-C9-C10 | 120.0 |
| C9-C10-C5 | 120.8 |
| C3-C11-O12 | 119.1 |

O=CC[C@H](O)C(=O)NCC(F)(F)F

| bond | length (Å) |
| --- | --- |
| O1=C2 | 1.212 |
| C2-C3 | 1.499 |
| C3-C4 | 1.518 |
| C4-O5 | 1.414 |
| C4-C6 | 1.520 |
| C6=O7 | 1.218 |
| C6-N8 | 1.353 |
| N8-C9 | 1.433 |
| C9-C10 | 1.511 |
| C10-F11 | 1.331 |
| C10-F12 | 1.336 |
| C10-F13 | 1.341 |
| C2-H14 | 1.102 |
| C3-H15 | 1.091 |
| C3-H16 | 1.095 |
| C4-H17 | 1.095 |
| O5-H18 | 0.963 |
| N8-H19 | 1.006 |
| C9-H20 | 1.088 |
| C9-H21 | 1.087 |

| angle | value (degrees) |
| --- | --- |
| O1-C2-C3 | 123.7 |
| C2-C3-C4 | 112.0 |
| C3-C4-O5 | 112.0 |
| C3-C4-C6 | 109.9 |
| O5-C4-C6 | 109.6 |
| C4-C6-O7 | 120.9 |
| C4-C6-N8 | 114.7 |
| O7-C6-N8 | 124.4 |
| C6-N8-C9 | 121.4 |
| N8-C9-C10 | 111.6 |
| C9-C10-F11 | 112.2 |
| C9-C10-F12 | 110.3 |
| C9-C10-F13 | 111.2 |
| F11-C10-F12 | 108.0 |